**Geometry, computed (isolated molecules, Å, at the energy minimum)**

C1CC[C@@H]2CCOCCC[C@@H]2NC1, C11H21NO:

34
C1CC[C@@H]2CCOCCC[C@@H]2NC1 C11H21NO
C 1.43 -2.22 -1.19
C 1.58 -1.19 -0.09
H -2.35 1.10 3.19
H 2.11 -0.31 -0.47
C 0.00 0.46 -2.72
H 0.97 -3.12 -0.79
H 1.57 -0.32 2.29
H 0.79 1.33 -0.91
C -1.75 1.58 1.18
H 1.05 -0.88 -4.01
H -0.96 2.20 0.74
H -1.07 2.29 3.07
C 1.00 -0.66 -2.95
C 0.69 0.13 1.83
H -0.16 -1.66 1.04
H -0.97 0.12 -3.09
H -2.68 0.41 -0.20
C -0.40 0.24 2.89
H 0.29 1.31 -3.35
H -1.12 -0.95 -0.94
C -1.43 1.35 2.66
N -1.91 0.32 0.45
C 0.30 -0.76 0.63
H 0.06 0.40 3.87
C -0.74 -0.13 -0.31
H 2.00 -0.35 -2.63
H -0.92 -0.72 2.95
H -2.67 2.15 1.10
H 2.42 -2.50 -1.57
C -0.16 0.94 -1.27
O 0.60 -1.84 -2.28
H -0.84 1.79 -1.29
H 1.00 1.12 1.48
H 2.25 -1.64 0.65

Rotational constants (GHz): 1.469, 0.562, 0.458

C1CC[C@@H]2CCS[C@@]23NCCC[C@@H]3C1, C12H21NS:

35
C1CC[C@@H]2CCS[C@@]23NCCC[C@@H]3C1 C12H21NS
C 1.90 -1.15 0.36
H 2.01 0.33 1.90
H -3.26 2.55 -0.20
C -0.06 1.20 -0.01
H -3.16 0.16 -0.69
H 3.36 1.26 -0.65
C 2.53 0.10 0.96
H -2.31 2.33 1.27
H 0.61 -3.46 0.46
C 1.23 1.42 -0.80
H -1.05 -2.92 0.61
H 1.19 2.42 -1.24
C 2.50 1.31 0.04
C -2.47 1.96 0.25
H -2.07 -1.24 0.98
C -0.09 -2.67 0.17
C -2.87 0.50 0.31
H 1.26 0.72 -1.63
C -1.18 2.10 -0.55
H -0.92 -3.31 -1.74
C -0.56 -0.27 0.04
N -1.77 -0.28 0.85
H -3.73 0.36 0.97
C 0.41 -1.31 0.66
H -1.36 1.85 -1.60
C -0.22 -2.58 -1.34
H 0.28 -1.23 1.74
H -0.83 3.13 -0.53
H 2.08 -1.18 -0.72
H 2.39 -2.04 0.77
H 2.64 2.22 0.63
H 0.10 1.48 1.04
S -0.85 -0.91 -1.70
H 0.74 -2.72 -1.84
H 3.56 -0.11 1.24

Rotational constants (GHz): 0.794, 0.671, 0.477

C1CC[C@@H]2CCS[C@]23NCCC[C@@H]3C1, C12H21NS:

35
C1CC[C@@H]2CCS[C@]23NCCC[C@@H]3C1 C12H21NS
H -0.76 -3.42 0.03
H 0.72 1.30 -3.23
H 0.77 1.70 -0.81
H -0.87 0.68 2.77
H -0.09 2.60 1.14
C -0.04 -2.65 0.30
C -1.28 1.19 -1.24
H -1.68 0.03 1.36
S 2.32 -0.74 -0.67
H 0.74 -0.92 3.18
C 0.81 -1.18 2.12
H -1.51 1.58 -2.24
H 0.26 -0.38 -2.97
H -0.38 -1.67 -1.44
N -0.36 -1.45 -0.45
H 1.26 0.79 1.43
H 0.96 -3.02 0.05
H 2.88 1.00 -2.23
H -1.13 -2.13 2.08
H -1.85 0.27 -1.13
H 0.20 -3.24 2.35
C 0.54 -0.33 -0.22
C 2.26 0.10 -2.28
H 1.85 -1.48 1.93
C -1.74 2.21 -0.20
H 2.67 -0.55 -3.05
C -0.86 0.67 1.68
C -0.10 -2.36 1.79
H -1.56 3.22 -0.58
H -2.82 2.11 -0.08
H -1.66 2.65 1.89
C 0.48 0.04 1.26
C -1.06 2.10 1.17
C 0.21 0.84 -1.18
C 0.80 0.47 -2.53

Rotational constants (GHz): 0.744, 0.709, 0.467

C1CC[C@@H]2CCS[C@@]23OCC[C@H]3C1, C11H18OS:

31
C1CC[C@@H]2CCS[C@@]23OCC[C@H]3C1 C11H18OS
C 0.28 -1.00 1.00
H 0.96 -0.75 3.05
C 1.38 -1.04 2.08
H -1.08 0.37 1.97
C 2.40 -0.00 1.62
C -1.08 -0.67 1.62
H -2.16 -1.92 0.26
H -1.06 -0.67 -1.77
C 1.44 0.52 -2.56
H 3.21 -0.46 1.05
C 0.74 1.65 -1.80
H 1.83 -2.03 2.19
C 0.81 0.05 0.00
H 0.20 -1.97 0.50
C -2.52 0.11 -0.38
H 0.81 0.12 -3.35
H 2.83 0.60 2.43
S 1.75 -0.80 -1.34
H 0.15 2.26 -2.48
H 1.48 2.28 -1.31
H -2.75 1.07 0.09
H 2.38 0.85 -2.99
H -0.47 1.75 -0.02
H -3.18 -0.98 1.33
C -2.28 -0.93 0.71
C -0.14 0.99 -0.73
H -1.70 0.91 -2.18
H -1.18 -1.29 2.51
C -1.35 0.30 -1.34
O 1.67 0.87 0.78
H -3.40 -0.18 -0.94

Rotational constants (GHz): 0.909, 0.811, 0.535

C1CC[C@@H]2CCS[C@]23OCC[C@H]3C1, C11H18OS:

31
C1CC[C@@H]2CCS[C@]23OCC[C@H]3C1 C11H18OS
H -2.26 1.86 -0.49
C -2.10 0.93 -1.06
C 0.44 -2.37 0.96
H -0.40 0.08 -2.16
H -0.57 -1.48 -0.63
H 1.94 2.78 1.47
H -2.21 -1.51 1.51
H -2.72 -1.12 -0.85
H 2.63 -2.25 0.78
H 3.30 1.80 0.88
C -0.37 -1.20 0.42
C 2.21 1.89 0.91
C -1.69 -0.71 0.97
H 1.43 2.94 -0.83
H 1.83 -2.93 -0.66
S 1.52 0.44 1.81
H -1.53 0.10 1.70
C 1.74 -2.20 0.14
H 2.27 1.43 -1.22
H -0.03 -3.34 0.79
C 0.73 -0.17 0.26
H -0.27 1.64 0.38
C 1.60 1.91 -0.51
H 0.63 -2.26 2.03
H -3.57 0.01 0.18
H -0.55 1.82 -2.24
C 0.31 1.13 -0.39
C -2.58 -0.25 -0.20
H -2.78 0.99 -1.92
C -0.65 0.96 -1.57
O 1.69 -0.90 -0.48

Rotational constants (GHz): 0.952, 0.749, 0.562

C1CC[C@H]2CCO[C@]23SCC[C@H]3C1, C11H18OS:

31
C1CC[C@H]2CCO[C@]23SCC[C@H]3C1 C11H18OS
H 1.78 -0.25 1.33
H 0.23 1.00 3.25
H -0.91 0.60 -2.67
C -0.15 -0.66 0.43
C 1.58 1.79 -0.55
H -1.97 -1.57 -1.33
C 0.78 0.19 1.29
C 0.63 1.78 -1.75
S 0.11 -2.45 0.81
O -1.44 -0.24 0.83
H -0.85 -1.90 -2.66
H 2.15 2.72 -0.57
H -1.21 -3.76 -0.73
H 1.48 2.17 1.57
C -0.93 -1.77 -1.58
H 2.31 0.98 -0.66
H -1.87 -0.92 2.73
C -0.43 -3.01 -0.84
H 0.40 -0.76 3.21
H 0.97 -0.80 -1.37
C -1.42 -0.05 2.25
H -2.02 0.83 2.46
H 0.42 -3.45 -1.35
C -0.50 0.75 -1.67
C -0.07 -0.59 -1.10
H -1.32 1.13 -1.06
H 1.22 1.60 -2.65
H -0.09 2.10 0.80
C 0.90 1.64 0.81
H 0.19 2.77 -1.86
C 0.06 0.11 2.64

Rotational constants (GHz): 0.972, 0.762, 0.542